# Bond dissociation enthalpy by substituent (computed, gas phase, 298.15 K, ±0.6 kcal/mol)

substituent: molecule, product, bond dissociation enthalpy (kcal/mol)
dimethylphosphino: CP(C)c1ccnc(C(F)(F)F)n1, CP(C)c1c[c]nc(C(F)(F)F)n1 + [H], 107.4
H: FC(F)(F)c1ncccn1, FC(F)(F)c1n[c]ccn1 + [H], 107.8
phenyl: FC(F)(F)c1nccc(-c2ccccc2)n1, FC(F)(F)c1n[c]cc(-c2ccccc2)n1 + [H], 108.0
carboxymethyl: O=C(O)Cc1ccnc(C(F)(F)F)n1, O=C(O)Cc1c[c]nc(C(F)(F)F)n1 + [H], 108.3
methylthio: CSc1ccnc(C(F)(F)F)n1, CSc1c[c]nc(C(F)(F)F)n1 + [H], 108.4
acetamido: CC(=O)Nc1ccnc(C(F)(F)F)n1, CC(=O)Nc1c[c]nc(C(F)(F)F)n1 + [H], 108.8
fluoro: Fc1ccnc(C(F)(F)F)n1, Fc1c[c]nc(C(F)(F)F)n1 + [H], 109.3
nitro: O=[N+]([O-])c1ccnc(C(F)(F)F)n1, O=[N+]([O-])c1c[c]nc(C(F)(F)F)n1 + [H], 109.4

carbamoyl: NCOC(=O)C(O)C(N)=O, NCOC(=O)[C](O)C(N)=O + [H], 77.9
cyano: N#CC(O)C(=O)OCN, N#C[C](O)C(=O)OCN + [H], 78.9
methylthio: CSC(O)C(=O)OCN, CS[C](O)C(=O)OCN + [H], 80.5
benzyl: NCOC(=O)C(O)Cc1ccccc1, NCOC(=O)[C](O)Cc1ccccc1 + [H], 82.3
ethyl: CCC(O)C(=O)OCN, CC[C](O)C(=O)OCN + [H], 82.8
methoxy: COC(O)C(=O)OCN, CO[C](O)C(=O)OCN + [H], 85.6
chloro: NCOC(=O)C(O)Cl, NCOC(=O)[C](O)Cl + [H], 89.9
bromo: NCOC(=O)C(O)Br, NCOC(=O)[C](O)Br + [H], 91.4

mercapto: O=C1CC(S)CCN1Cc1ccccc1, O=C1CC(S)C[CH]N1Cc1ccccc1 + [H], 90.9
carbamoyl: NC(=O)C1CCN(Cc2ccccc2)C(=O)C1, NC(=O)C1C[CH]N(Cc2ccccc2)C(=O)C1 + [H], 91.1
hydroxymethyl: O=C1CC(CO)CCN1Cc1ccccc1, O=C1CC(CO)C[CH]N1Cc1ccccc1 + [H], 91.3
amino: NC1CCN(Cc2ccccc2)C(=O)C1, NC1C[CH]N(Cc2ccccc2)C(=O)C1 + [H], 91.3
vinyl: C=CC1CCN(Cc2ccccc2)C(=O)C1, C=CC1C[CH]N(Cc2ccccc2)C(=O)C1 + [H], 91.5
methoxy: COC1CCN(Cc2ccccc2)C(=O)C1, COC1C[CH]N(Cc2ccccc2)C(=O)C1 + [H], 91.8
fluoro: O=C1CC(F)CCN1Cc1ccccc1, O=C1CC(F)C[CH]N1Cc1ccccc1 + [H], 91.8
nitro: O=C1CC([N+](=O)[O-])CCN1Cc1ccccc1, O=C1CC([N+](=O)[O-])C[CH]N1Cc1ccccc1 + [H], 92.2